Tautomeric equilibria, calculated (gas phase, 298.15 K, ±2 kJ/mol)

tautomer A	tautomer B	ΔH (A to B) (kJ/mol)	ΔG (A to B) (kJ/mol)	B at equilibrium (%)
CN(C)CC=CC(O)=CCl	CN(C)CC=CC(=O)CCl	-37	-38	>99
CN(C)CC=CC(O)C=O	CN(C)CC=CC(=O)CO	-26	-26	>99
CN(C)CC=CC(O)=CO	CN(C)CC=CC(=O)CO	-38	-39	>99
CN(C)CC=CC(=O)C=[N+]([O-])O	CN(C)CC=CC(=O)C[N+](=O)[O-]	-39	-39	>99
CN(C)CC=CC(O)=C[N+](=O)[O-]	CN(C)CC=CC(=O)C[N+](=O)[O-]	10	5	12
CN(C)CC=CC(O)=C=[N+]([O-])O	CN(C)CC=CC(=O)C[N+](=O)[O-]	-197	-197	>99